## Calculated conformers (gas phase, atoms numbered as in the SMILES, hydrogens last, ±0.004 eV)

### NC(=O)[C@@H](O[C@@H]1O[C@@H]2CCC[C@H]2c2ncsc21)c1ccccc1

conformer  shape                                                                                        relative energy (eV)
1          H24-N1-C2-O3 -169°; N1-C2-C4-O5 -8°; C2-C4-O5-C6 -141°; C4-O5-C6-O7 64°; C2-C4-C18-C19 114°  0.000
2          H24-N1-C2-O3 -7°; N1-C2-C4-O5 -7°; C2-C4-O5-C6 -140°; C4-O5-C6-O7 65°; C2-C4-C18-C19 -71°    0.000
3          H24-N1-C2-O3 171°; N1-C2-C4-O5 -25°; C2-C4-O5-C6 -82°; C4-O5-C6-O7 -71°; C2-C4-C18-C19 58°   0.039
4          H24-N1-C2-O3 171°; N1-C2-C4-O5 -27°; C2-C4-O5-C6 -78°; C4-O5-C6-O7 -72°; C2-C4-C18-C19 57°   0.039
5          H24-N1-C2-O3 7°; N1-C2-C4-O5 48°; C2-C4-O5-C6 -130°; C4-O5-C6-O7 67°; C2-C4-C18-C19 110°     0.050

### NC(=O)[C@@H](Oc1cccc2nc[nH]c12)c1ccnnc1

conformer  shape                                                                                                                            relative energy (eV)
1          H21-N1-C2-O3 -178°; N1-C2-C4-O5 4°; C2-C4-O5-C6 -166°; C4-O5-C6-C7 83°; C2-C4-C15-C16 140°                                       0.000
2          H21-N1-C2-O3 -6°; N1-C2-C4-O5 -26°; C2-C4-O5-C6 -75°; C4-O5-C6-C7 7°; C2-C4-C15-C16 -120°                                        0.013
3          H21-N1-C2-O3 -2°; N1-C2-C4-O5 -32°; C2-C4-O5-C6 -88°; C4-O5-C6-C7 -160°; C2-C4-C15-C16 55°; hydrogen bond N13-H···O3 2.08 Å      0.015
4          H21-N1-C2-O3 -177°; N1-C2-C4-O5 -102°; C2-C4-O5-C6 -126°; C4-O5-C6-C7 -117°; C2-C4-C15-C16 84°; hydrogen bond N13-H···O3 1.91 Å  0.016

### NC(=O)[C@@H](Oc1nccnn1)[C@@H]1CCCCN1B(O)O

conformer  shape                                                                                                                                                                  relative energy (eV)
1          H21-N1-C2-O3 179°; N1-C2-C4-O5 -1°; C2-C4-O5-C6 -146°; C4-O5-C6-N7 11°; C2-C4-C12-C13 -60°                                                                             0.000
2          H21-N1-C2-O3 9°; N1-C2-C4-O5 172°; C2-C4-O5-C6 -140°; C4-O5-C6-N7 -170°; C2-C4-C12-C13 -55°                                                                            0.221
3          H21-N1-C2-O3 -166°; N1-C2-C4-O5 -162°; C2-C4-O5-C6 -76°; C4-O5-C6-N7 -13°; C2-C4-C12-C13 -166°; C4 on C12 equatorial; B18 on N17 axial                                 0.228
4          H21-N1-C2-O3 -161°; N1-C2-C4-O5 125°; C2-C4-O5-C6 -137°; C4-O5-C6-N7 1°; C2-C4-C12-C13 -171°; C4 on C12 equatorial; B18 on N17 axial; hydrogen bond N1-H···O20 2.18 Å  0.315

### NC(=O)[C@@H](Oc1nccnn1)[C@H]1CCCCN1B(O)O

conformer  shape                                                                                                                               relative energy (eV)
1          H21-N1-C2-O3 -174°; N1-C2-C4-O5 -27°; C2-C4-O5-C6 -81°; C4-O5-C6-N7 9°; C2-C4-C12-C13 57°; C4 on C12 equatorial; B18 on N17 axial   0.000
2          H21-N1-C2-O3 -173°; N1-C2-C4-O5 -20°; C2-C4-O5-C6 -146°; C4-O5-C6-N7 -167°; C2-C4-C12-C13 66°                                       0.038
3          H21-N1-C2-O3 178°; N1-C2-C4-O5 137°; C2-C4-O5-C6 69°; C4-O5-C6-N7 -159°; C2-C4-C12-C13 66°; C4 on C12 equatorial; B18 on N17 axial  0.216